# Computed acidities (gas phase, 298.15 K, ±0.5 kcal/mol)

## N#CCC(=O)NCN

| ion formed | atom | deprotonation enthalpy (kcal/mol) |
| --- | --- | --- |
| N#C[CH-]C(=O)NCN | C | 341.5 |
| N#CCC(=O)[N-]CN | N | 345.7 |
| N#CCC(=O)NC[NH-] | N | 375.9 |

## Cc1cncc(C)c1O

| ion formed | atom | deprotonation enthalpy (kcal/mol) |
| --- | --- | --- |
| Cc1cncc(C)c1[O-] | O | 338.9 |